Computed positions (Å) and forces (eV/Å, ±0.009), distorted molecules. Atoms in the order of the SMILES, hydrogens last

# O=C1NC(=O)[C@@H](C(F)F)[C@@H]1[C@@H]1CO1

Energy above the relaxed shape: 0.492 eV

20
positions, forces
O -1.754 -1.627 -1.737 -1.884 -1.421 -2.958
C -1.302 -1.185 -0.769 2.452 1.604 4.290
N -1.776 -1.318 0.567 -0.563 -0.610 -1.795
C -1.030 -0.724 1.538 -0.779 0.211 -0.031
O -1.308 -0.698 2.709 0.347 -0.051 0.170
C 0.105 -0.037 0.833 -0.423 2.321 0.064
C 1.364 -0.357 1.510 0.792 -2.540 1.549
F 2.417 0.231 0.983 0.954 0.994 -0.767
F 1.597 -1.742 1.318 -0.253 0.865 0.239
C 0.010 -0.386 -0.639 -0.145 -0.022 -0.212
C -0.038 0.805 -1.586 0.230 -2.554 -1.294
C 0.750 1.995 -1.379 0.935 0.624 -2.019
O -0.639 1.948 -1.135 -1.318 1.388 0.566
H -2.624 -1.832 0.718 -0.163 -0.051 0.414
H -0.062 1.080 0.966 0.018 -1.186 -0.089
H 1.398 -0.208 2.611 -0.419 0.015 -0.762
H 0.812 -1.065 -0.942 -0.058 0.119 -0.044
H -0.317 0.457 -2.611 0.285 0.584 0.764
H 1.087 2.567 -2.298 -0.499 -0.567 1.402
H 1.360 2.031 -0.509 0.493 0.273 0.511

Bond to hydrogen, length, relaxed length, force on H away from its neighbour:
N3–H14 1.003 1.008 0.226
C6–H15 1.137 1.092 -1.178
C7–H16 1.112 1.088 -0.766
C10–H17 1.094 1.092 -0.104
C11–H18 1.118 1.084 -0.953
C12–H19 1.134 1.081 -1.571
C12–H20 1.063 1.084 0.710

# Clc1nccc(-c2ccccc2)n1

Energy above the relaxed shape: 0.769 eV

20
positions, forces
Cl -3.611 0.494 2.819 -0.223 0.439 0.730
C -2.826 -0.233 1.503 2.872 1.716 0.039
N -3.505 -1.111 0.872 -0.473 -2.768 -2.969
C -2.860 -1.680 -0.204 1.022 0.826 0.580
C -1.526 -1.314 -0.585 -3.398 -0.988 0.340
C -0.934 -0.338 0.142 0.143 1.383 2.898
C 0.451 0.124 -0.064 -0.501 2.299 1.714
C 1.214 -0.297 -1.115 -0.301 -0.737 -0.191
C 2.476 0.199 -1.316 0.428 -2.885 -3.394
C 3.004 1.129 -0.534 1.370 2.100 1.749
C 2.310 1.646 0.538 -3.493 -0.770 0.911
C 0.949 1.165 0.795 3.672 -1.061 -3.045
N -1.569 0.210 1.248 -0.485 -0.827 -1.020
H -3.382 -2.453 -0.771 -0.024 0.335 0.354
H -1.090 -1.761 -1.432 0.434 -0.471 -0.733
H 0.808 -1.058 -1.750 0.107 -0.229 -0.395
H 3.080 -0.251 -2.159 -0.748 0.741 1.021
H 3.983 1.505 -0.715 0.609 0.117 -0.188
H 2.696 2.418 1.178 0.219 0.103 0.018
H 0.388 1.566 1.555 -1.229 0.676 1.580

Bond to hydrogen, length, relaxed length, force on H away from its neighbour:
C4–H14 1.092 1.082 -0.410
C5–H15 1.052 1.077 0.970
C8–H16 1.071 1.081 0.356
C9–H17 1.130 1.080 -1.456
C10–H18 1.064 1.082 0.634
C11–H19 1.075 1.082 0.163
C12–H20 1.026 1.081 2.106